Reaction thermochemistry (calculated, isolated molecules, 298.15 K, ±1.7 to 4 kJ/mol)

reaction	ΔH (kJ/mol)
Oc1ccc2c(C3CC3)c[nH]c2c1 + ClCl -> Oc1ccc2c(C3CC3Cl)c[nH]c2c1 + Cl	-121.1
c1ccc(-c2cc3ccc(C4CC4)cc3o2)cc1 + [H][H] -> CC(C)c1ccc2cc(-c3ccccc3)oc2c1	-153.3
C=CC(O)=CC(=O)Cc1ccncc1 + C#N -> C=CC(O)=CC(O)(C#N)Cc1ccncc1	6.4
CC(=N)F + C -> CC + N=CF	46.8
CN(C)CC(=O)OCC=O + NO -> CN(C)CC(=O)OCC=NO + O	-53.2
C=C(COC=CC(C)=O)c1ccc(C)cc1 + Cl -> CC(=O)C=COCC(CCl)c1ccc(C)cc1	-53.6